Conformers of CCCOc1cccc(C#N)c1 (calculated, isolated molecules, atoms numbered as in the SMILES, hydrogens last, ±0.004 eV)

conformer,shape,energy above the lowest (eV)
1,C1-C2-C3-O4 -63°; C2-C3-O4-C5 179°; C3-O4-C5-C6 -179°,0.000
2,C1-C2-C3-O4 180°; C2-C3-O4-C5 -180°; C3-O4-C5-C6 -180°,0.006
3,C1-C2-C3-O4 -64°; C2-C3-O4-C5 179°; C3-O4-C5-C6 0°,0.014
4,C1-C2-C3-O4 180°; C2-C3-O4-C5 -180°; C3-O4-C5-C6 -1°,0.020